**Bonds broken and formed, calculated (gas phase, 298.15 K, bond dissociation enthalpies in kJ/mol, from a machine-learned potential, ±1.9 kJ/mol)**

CSC(N)C(=O)O + C (methane) → CO (methanol) + CSC(N)C=O: ΔH 131.7 kJ/mol
  broken: O-C in CSC(N)C(=O)O 458.0, C-H in C (methane) 438.0
  formed: O-C in CO (methanol) 384.1, C-H in CSC(N)C=O 380.2